## Heats of reaction, calculated (gas phase, 298.15 K, ±3 kJ/mol)

reaction,type,reaction enthalpy (kJ/mol)
CC(C)CC=CC(=O)CC(C)C + BrBr (bromine) ⇌ CC(C)CC(=O)C(Br)C(Br)CC(C)C,addition of bromine to the C=C bond,-100
CCCNC(=O)OCBr + ClCl (chlorine) ⇌ CC(Cl)CNC(=O)OCBr + Cl (hydrogen chloride),chlorination of a saturated carbon,-131